Electron affinities of radicals (computed, isolated molecules, 298.15 K, ±0.5 kcal/mol)

| radical | anion | electron affinity (kcal/mol) |
| --- | --- | --- |
| COC(CCn1cccc1C)NC(=O)c1ccncc1N[NH] | COC(CCn1cccc1C)NC(=O)c1ccncc1N[NH-] | 32.8 |
| CCN(C)C(=O)[CH]c1ccccc1 | CCN(C)C(=O)[CH-]c1ccccc1 | 42.5 |
| COC(CCn1cccc1C)NC(=O)c1ccncc1[N]N | COC(CCn1cccc1C)NC(=O)c1ccncc1[N-]N | 46.0 |
| CSC(C)[CH]C(C)=O | CSC(C)[CH-]C(C)=O | 47.1 |
| [CH2]C(=O)CC(C)SC | [CH2-]C(=O)CC(C)SC | 48.0 |
| [CH2]S(=O)CC(=O)NCC(=C)C | C=C(C)CNC(=O)CS([CH2-])=O | 52.1 |
| [CH2]C(=O)CC(=O)OCc1cccs1 | [CH2-]C(=O)CC(=O)OCc1cccs1 | 53.2 |
| [CH2]C(=O)OC(C)O[N+](=O)[O-] | [CH2-]C(=O)OC(C)O[N+](=O)[O-] | 54.5 |
| C=C(C)CNC(=O)[CH]S(C)=O | C=C(C)CNC(=O)[CH-]S(C)=O | 59.7 |
| CC(=O)[CH]C(=O)OCc1cccs1 | CC(=O)[CH-]C(=O)OCc1cccs1 | 67.5 |
| C[N]S(=O)(=O)c1cccc(C(C)C)c1 | C[N-]S(=O)(=O)c1cccc(C(C)C)c1 | 69.9 |
| [C]#CCCC(Cl)B(O)O | [C-]#CCCC(Cl)B(O)O | 76.6 |
| C#CCCC(Cl)B([O])O | C#CCCC(Cl)B([O-])O | 78.4 |
| C=C(C)C[N]C(=O)CS(C)=O | C=C(C)C[N-]C(=O)CS(C)=O | 79.4 |